Bond lengths and angles of O=S(=O)(N[C@@H]1CCS1)c1ccccc1 (computed, isolated molecules, atoms numbered as in the SMILES, hydrogens last)

{"bond": "O1=S2", "length_angstrom": 1.427}
{"bond": "S2=O3", "length_angstrom": 1.430}
{"bond": "S2-N4", "length_angstrom": 1.644}
{"bond": "N4-C5", "length_angstrom": 1.441}
{"bond": "C5-C6", "length_angstrom": 1.537}
{"bond": "C6-C7", "length_angstrom": 1.536}
{"bond": "C7-S8", "length_angstrom": 1.836}
{"bond": "S2-C9", "length_angstrom": 1.760}
{"bond": "C9:C10", "length_angstrom": 1.393}
{"bond": "C10:C11", "length_angstrom": 1.387}
{"bond": "C11:C12", "length_angstrom": 1.394}
{"bond": "C12:C13", "length_angstrom": 1.389}
{"bond": "C13:C14", "length_angstrom": 1.392}
{"bond": "S8-C5", "length_angstrom": 1.833}
{"bond": "C14:C9", "length_angstrom": 1.389}

{"angle": "O1-S2-O3", "value_degrees": 121.3}
{"angle": "O1-S2-N4", "value_degrees": 105.2}
{"angle": "O1-S2-C9", "value_degrees": 109.2}
{"angle": "O3-S2-N4", "value_degrees": 109.8}
{"angle": "O3-S2-C9", "value_degrees": 107.2}
{"angle": "N4-S2-C9", "value_degrees": 102.5}
{"angle": "S2-N4-C5", "value_degrees": 118.1}
{"angle": "N4-C5-C6", "value_degrees": 119.7}
{"angle": "N4-C5-S8", "value_degrees": 113.7}
{"angle": "C6-C5-S8", "value_degrees": 91.4}
{"angle": "C5-C6-C7", "value_degrees": 95.5}
{"angle": "C6-C7-S8", "value_degrees": 91.3}
{"angle": "C7-S8-C5", "value_degrees": 76.6}
{"angle": "S2-C9-C10", "value_degrees": 118.9}